Electron affinities of radicals, calculated (isolated molecules, 298.15 K, machine-learned potential, ±0.02 eV):

| radical | anion | electron affinity (eV) |
| --- | --- | --- |
| [CH2]C(=O)c1cnc(OC)cn1 | [CH2-]C(=O)c1cnc(OC)cn1 | 2.124 |
| [CH2]C(=O)Nc1cnc(C(=O)OC)cn1 | [CH2-]C(=O)Nc1cnc(C(=O)OC)cn1 | 2.499 |
| COc1cnc(C([NH])=O)cn1 | COc1cnc(C([NH-])=O)cn1 | 3.077 |
| COC(=O)c1cnc([N]C(C)=O)cn1 | COC(=O)c1cnc([N-]C(C)=O)cn1 | 3.480 |